## Acidities of NC(=O)C1NC1c1ccco1 (computed, gas phase, 298.15 K, machine-learned potential, ±2 kJ/mol)

ion formed: atom | deprotonation enthalpy (kJ/mol)
[NH-]C(=O)C1NC1c1ccco1: N | 1466.8
NC(=O)C1[N-]C1c1ccco1: N | 1530.7
NC(=O)[C-]1NC1c1ccco1: C | 1592.5